**Bond strengths of CC(=O)CC1CC1=O, computed (gas phase, 298.15 K, some bonds left out, from a machine-learned potential, ±1.9 kJ/mol)**

{"bond": "C-C", "radicals_formed": "C[C]=O + [CH2]C1CC1=O", "bond_dissociation_enthalpy_kj_per_mol": 335}
{"bond": "C-C", "radicals_formed": "[CH3] + O=[C]CC1CC1=O", "bond_dissociation_enthalpy_kj_per_mol": 355}
{"bond": "C-H", "radicals_formed": "CC(=O)[CH]C1CC1=O + [H]", "bond_dissociation_enthalpy_kj_per_mol": 371}
{"bond": "C-H", "radicals_formed": "[CH2]C(=O)CC1CC1=O + [H]", "bond_dissociation_enthalpy_kj_per_mol": 403}
{"bond": "C-H", "radicals_formed": "CC(=O)C[C]1CC1=O + [H]", "bond_dissociation_enthalpy_kj_per_mol": 406}